## Bond lengths and angles, calculated (isolated molecules, atoms numbered as in the SMILES, hydrogens last)

### CC(C)CC(=O)/C=C\CC=O

| bond | length (Å) |
| --- | --- |
| C1-C2 | 1.524 |
| C2-C3 | 1.523 |
| C2-C4 | 1.521 |
| C4-C5 | 1.513 |
| C5=O6 | 1.219 |
| C5-C7 | 1.481 |
| C7=C8 | 1.340 |
| C8-C9 | 1.493 |
| C9-C10 | 1.504 |
| C10=O11 | 1.207 |

| angle | value (degrees) |
| --- | --- |
| C1-C2-C3 | 110.6 |
| C1-C2-C4 | 110.9 |
| C3-C2-C4 | 110.1 |
| C2-C4-C5 | 114.9 |
| C4-C5-O6 | 122.1 |
| C4-C5-C7 | 115.7 |
| O6-C5-C7 | 122.1 |
| C5-C7-C8 | 124.5 |
| C7-C8-C9 | 126.2 |
| C8-C9-C10 | 113.5 |
| C9-C10-O11 | 124.9 |

### CC(C)CC(=O)/C=C/CCN

| bond | length (Å) |
| --- | --- |
| C1-C2 | 1.524 |
| C2-C3 | 1.523 |
| C2-C4 | 1.521 |
| C4-C5 | 1.512 |
| C5=O6 | 1.216 |
| C5-C7 | 1.487 |
| C7=C8 | 1.336 |
| C8-C9 | 1.492 |
| C9-C10 | 1.527 |
| C10-N11 | 1.460 |

| angle | value (degrees) |
| --- | --- |
| C1-C2-C3 | 110.7 |
| C1-C2-C4 | 110.9 |
| C3-C2-C4 | 110.2 |
| C2-C4-C5 | 114.9 |
| C4-C5-O6 | 122.3 |
| C4-C5-C7 | 115.7 |
| O6-C5-C7 | 122.0 |
| C5-C7-C8 | 121.5 |
| C7-C8-C9 | 124.9 |
| C8-C9-C10 | 111.2 |
| C9-C10-N11 | 109.8 |

### CC(C)CC(=O)/C=C\CCN

| bond | length (Å) |
| --- | --- |
| C1-C2 | 1.523 |
| C2-C3 | 1.524 |
| C2-C4 | 1.521 |
| C4-C5 | 1.515 |
| C5=O6 | 1.217 |
| C5-C7 | 1.485 |
| C7=C8 | 1.342 |
| C8-C9 | 1.492 |
| C9-C10 | 1.540 |
| C10-N11 | 1.455 |

| angle | value (degrees) |
| --- | --- |
| C1-C2-C3 | 110.7 |
| C1-C2-C4 | 110.1 |
| C3-C2-C4 | 110.9 |
| C2-C4-C5 | 114.9 |
| C4-C5-O6 | 121.8 |
| C4-C5-C7 | 114.8 |
| O6-C5-C7 | 123.4 |
| C5-C7-C8 | 126.0 |
| C7-C8-C9 | 127.8 |
| C8-C9-C10 | 111.4 |
| C9-C10-N11 | 115.6 |

### CC(C)CC(=O)/C=C\CN(C)C

| bond | length (Å) |
| --- | --- |
| C1-C2 | 1.524 |
| C2-C3 | 1.523 |
| C2-C4 | 1.521 |
| C4-C5 | 1.514 |
| C5=O6 | 1.218 |
| C5-C7 | 1.480 |
| C7=C8 | 1.340 |
| C8-C9 | 1.497 |
| C9-N10 | 1.457 |
| N10-C11 | 1.453 |
| N10-C12 | 1.452 |

| angle | value (degrees) |
| --- | --- |
| C1-C2-C3 | 110.6 |
| C1-C2-C4 | 111.0 |
| C3-C2-C4 | 110.2 |
| C2-C4-C5 | 114.9 |
| C4-C5-O6 | 122.2 |
| C4-C5-C7 | 115.6 |
| O6-C5-C7 | 122.2 |
| C5-C7-C8 | 124.3 |
| C7-C8-C9 | 127.3 |
| C8-C9-N10 | 110.7 |
| C9-N10-C11 | 110.4 |
| C9-N10-C12 | 110.0 |
| C11-N10-C12 | 109.7 |